# Bond lengths and angles, calculated (isolated molecules, atoms numbered as in the SMILES, hydrogens last)

## C#C[C@@H]1O[C@@H]1c1ccc(Cl)cc1

{"bond": "C1#C2", "length_angstrom": 1.205}
{"bond": "C2-C3", "length_angstrom": 1.441}
{"bond": "C3-O4", "length_angstrom": 1.432}
{"bond": "O4-C5", "length_angstrom": 1.423}
{"bond": "C5-C6", "length_angstrom": 1.482}
{"bond": "C6:C7", "length_angstrom": 1.393}
{"bond": "C7:C8", "length_angstrom": 1.389}
{"bond": "C8:C9", "length_angstrom": 1.388}
{"bond": "C9-Cl10", "length_angstrom": 1.731}
{"bond": "C9:C11", "length_angstrom": 1.389}
{"bond": "C11:C12", "length_angstrom": 1.389}
{"bond": "C5-C3", "length_angstrom": 1.480}
{"bond": "C12:C6", "length_angstrom": 1.393}

{"angle": "C1-C2-C3", "value_degrees": 178.3}
{"angle": "C2-C3-O4", "value_degrees": 117.3}
{"angle": "C2-C3-C5", "value_degrees": 121.6}
{"angle": "O4-C3-C5", "value_degrees": 58.5}
{"angle": "C3-O4-C5", "value_degrees": 62.4}
{"angle": "O4-C5-C6", "value_degrees": 117.7}
{"angle": "O4-C5-C3", "value_degrees": 59.1}
{"angle": "C6-C5-C3", "value_degrees": 122.7}
{"angle": "C5-C6-C7", "value_degrees": 119.1}
{"angle": "C5-C6-C12", "value_degrees": 121.4}
{"angle": "C7-C6-C12", "value_degrees": 119.4}
{"angle": "C6-C7-C8", "value_degrees": 120.7}
{"angle": "C7-C8-C9", "value_degrees": 118.9}
{"angle": "C8-C9-Cl10", "value_degrees": 119.4}

## C#C[C@@H]1O[C@H]1c1ccc(Cl)cc1

{"bond": "C1#C2", "length_angstrom": 1.205}
{"bond": "C2-C3", "length_angstrom": 1.441}
{"bond": "C3-O4", "length_angstrom": 1.431}
{"bond": "O4-C5", "length_angstrom": 1.425}
{"bond": "C5-C6", "length_angstrom": 1.483}
{"bond": "C6:C7", "length_angstrom": 1.393}
{"bond": "C7:C8", "length_angstrom": 1.388}
{"bond": "C8:C9", "length_angstrom": 1.389}
{"bond": "C9-Cl10", "length_angstrom": 1.731}
{"bond": "C9:C11", "length_angstrom": 1.388}
{"bond": "C11:C12", "length_angstrom": 1.389}
{"bond": "C5-C3", "length_angstrom": 1.476}
{"bond": "C12:C6", "length_angstrom": 1.393}

{"angle": "C1-C2-C3", "value_degrees": 179.1}
{"angle": "C2-C3-O4", "value_degrees": 116.9}
{"angle": "C2-C3-C5", "value_degrees": 121.1}
{"angle": "O4-C3-C5", "value_degrees": 58.7}
{"angle": "C3-O4-C5", "value_degrees": 62.2}
{"angle": "O4-C5-C6", "value_degrees": 117.2}
{"angle": "O4-C5-C3", "value_degrees": 59.1}
{"angle": "C6-C5-C3", "value_degrees": 121.4}
{"angle": "C5-C6-C7", "value_degrees": 120.9}
{"angle": "C5-C6-C12", "value_degrees": 119.7}
{"angle": "C7-C6-C12", "value_degrees": 119.4}
{"angle": "C6-C7-C8", "value_degrees": 120.5}
{"angle": "C7-C8-C9", "value_degrees": 119.2}
{"angle": "C8-C9-Cl10", "value_degrees": 119.4}

## C#C[C@@H]1O[C@H]1c1ccc([N+](=O)[O-])cc1

{"bond": "C1#C2", "length_angstrom": 1.205}
{"bond": "C2-C3", "length_angstrom": 1.441}
{"bond": "C3-O4", "length_angstrom": 1.431}
{"bond": "O4-C5", "length_angstrom": 1.423}
{"bond": "C5-C6", "length_angstrom": 1.483}
{"bond": "C6:C7", "length_angstrom": 1.394}
{"bond": "C7:C8", "length_angstrom": 1.388}
{"bond": "C8:C9", "length_angstrom": 1.386}
{"bond": "C9-N10", "length_angstrom": 1.469}
{"bond": "N10=O11", "length_angstrom": 1.222}
{"bond": "N10-O12", "length_angstrom": 1.222}
{"bond": "C9:C13", "length_angstrom": 1.387}
{"bond": "C13:C14", "length_angstrom": 1.387}
{"bond": "C5-C3", "length_angstrom": 1.476}
{"bond": "C14:C6", "length_angstrom": 1.394}

{"angle": "C1-C2-C3", "value_degrees": 179.1}
{"angle": "C2-C3-O4", "value_degrees": 117.0}
{"angle": "C2-C3-C5", "value_degrees": 121.1}
{"angle": "O4-C3-C5", "value_degrees": 58.6}
{"angle": "C3-O4-C5", "value_degrees": 62.3}
{"angle": "O4-C5-C6", "value_degrees": 117.1}
{"angle": "O4-C5-C3", "value_degrees": 59.1}
{"angle": "C6-C5-C3", "value_degrees": 120.8}
{"angle": "C5-C6-C7", "value_degrees": 119.5}
{"angle": "C5-C6-C14", "value_degrees": 120.6}
{"angle": "C7-C6-C14", "value_degrees": 119.9}
{"angle": "C6-C7-C8", "value_degrees": 120.5}
{"angle": "C7-C8-C9", "value_degrees": 118.3}
{"angle": "C8-C9-N10", "value_degrees": 118.8}

## C#C[C@@H]1O[C@@H]1c1ccco1

{"bond": "C1#C2", "length_angstrom": 1.205}
{"bond": "C2-C3", "length_angstrom": 1.440}
{"bond": "C3-O4", "length_angstrom": 1.433}
{"bond": "O4-C5", "length_angstrom": 1.422}
{"bond": "C5-C6", "length_angstrom": 1.466}
{"bond": "C6:C7", "length_angstrom": 1.356}
{"bond": "C7:C8", "length_angstrom": 1.432}
{"bond": "C8:C9", "length_angstrom": 1.355}
{"bond": "C9:O10", "length_angstrom": 1.360}
{"bond": "C5-C3", "length_angstrom": 1.480}
{"bond": "O10:C6", "length_angstrom": 1.362}

{"angle": "C1-C2-C3", "value_degrees": 178.6}
{"angle": "C2-C3-O4", "value_degrees": 117.1}
{"angle": "C2-C3-C5", "value_degrees": 121.6}
{"angle": "O4-C3-C5", "value_degrees": 58.4}
{"angle": "C3-O4-C5", "value_degrees": 62.4}
{"angle": "O4-C5-C6", "value_degrees": 116.1}
{"angle": "O4-C5-C3", "value_degrees": 59.1}
{"angle": "C6-C5-C3", "value_degrees": 122.4}
{"angle": "C5-C6-C7", "value_degrees": 133.5}
{"angle": "C5-C6-O10", "value_degrees": 115.7}
{"angle": "C7-C6-O10", "value_degrees": 110.8}
{"angle": "C6-C7-C8", "value_degrees": 105.9}
{"angle": "C7-C8-C9", "value_degrees": 106.2}
{"angle": "C8-C9-O10", "value_degrees": 110.6}

## C#C[C@@H]1O[C@H]1c1ccco1

{"bond": "C1#C2", "length_angstrom": 1.205}
{"bond": "C2-C3", "length_angstrom": 1.442}
{"bond": "C3-O4", "length_angstrom": 1.432}
{"bond": "O4-C5", "length_angstrom": 1.431}
{"bond": "C5-C6", "length_angstrom": 1.463}
{"bond": "C6:C7", "length_angstrom": 1.358}
{"bond": "C7:C8", "length_angstrom": 1.431}
{"bond": "C8:C9", "length_angstrom": 1.354}
{"bond": "C9:O10", "length_angstrom": 1.359}
{"bond": "C5-C3", "length_angstrom": 1.471}
{"bond": "O10:C6", "length_angstrom": 1.360}

{"angle": "C1-C2-C3", "value_degrees": 179.1}
{"angle": "C2-C3-O4", "value_degrees": 117.0}
{"angle": "C2-C3-C5", "value_degrees": 120.6}
{"angle": "O4-C3-C5", "value_degrees": 59.1}
{"angle": "C3-O4-C5", "value_degrees": 61.8}
{"angle": "O4-C5-C6", "value_degrees": 117.6}
{"angle": "O4-C5-C3", "value_degrees": 59.1}
{"angle": "C6-C5-C3", "value_degrees": 121.9}
{"angle": "C5-C6-C7", "value_degrees": 131.8}
{"angle": "C5-C6-O10", "value_degrees": 117.8}
{"angle": "C7-C6-O10", "value_degrees": 110.5}
{"angle": "C6-C7-C8", "value_degrees": 106.2}
{"angle": "C7-C8-C9", "value_degrees": 105.9}
{"angle": "C8-C9-O10", "value_degrees": 110.8}